Enthalpies of isomers (calculated, gas phase, 298.15 K)

C9H14ClF2N7O3S (±0.3 kcal/mol):

| isomer | ΔH relative to the lowest isomer listed (kcal/mol) |
| --- | --- |
| CS(=O)(=O)[C@@H]1N[C@@H]2CN[C@@H](C(F)F)N[C@@]2(Cl)[C@H]1Oc1nn[nH]n1 | 0.1 |
| CS(=O)(=O)[C@@H]1N[C@@H]2CN[C@@H](C(F)F)N[C@]2(Cl)[C@@H]1Oc1nn[nH]n1 | 4.5 |
| CS(=O)(=O)[C@@H]1N[C@@H]2CN[C@@H](C(F)F)N[C@]2(Cl)[C@H]1Oc1nn[nH]n1 | 0.0 |
| CS(=O)(=O)[C@@H]1N[C@@H]2CN[C@@H](C(F)F)N[C@@]2(Cl)[C@@H]1Oc1nn[nH]n1 | 5.9 |

C16H25N3O2S2 (±1 kcal/mol):

| isomer | ΔH relative to the lowest isomer listed (kcal/mol) |
| --- | --- |
| CO[C@@H](C)Oc1nsnc1[C@@H](C)N1C[C@@H]2[C@H]3CCCC[C@H]3[C@@H]2S1 | 35.7 |
| CO[C@@]1(S)CCC[C@H](CO)C[C@@H]1S[C@@H]1Cc2cnc(N)nc2C1 | 0.0 |
| CS(=O)(=O)[C@@H]1CC[C@@H](/C=C/c2ncn[nH]2)[C@H]2CCCC[C@@H]2CS1 | 15.9 |